Computed conformers (isolated molecules, atoms numbered as in the SMILES, hydrogens last, ±0.4 kJ/mol)

**CCCNC(=O)CCO**

conformer,shape,ΔE (kJ/mol)
1,C1-C2-C3-N4 -178°; C2-C3-N4-C5 87°; C3-N4-C5-O6 1°; N4-C5-C7-C8 168°; C5-C7-C8-O9 64°; hydrogen bond O9-H···O6 2.04 Å,0.00
2,C1-C2-C3-N4 64°; C2-C3-N4-C5 86°; C3-N4-C5-O6 -1°; N4-C5-C7-C8 168°; C5-C7-C8-O9 63°; hydrogen bond O9-H···O6 2.03 Å,0.36
3,C1-C2-C3-N4 -179°; C2-C3-N4-C5 -172°; C3-N4-C5-O6 4°; N4-C5-C7-C8 -159°; C5-C7-C8-O9 -65°; hydrogen bond O9-H···O6 2.01 Å,2.61
4,C1-C2-C3-N4 63°; C2-C3-N4-C5 80°; C3-N4-C5-O6 5°; N4-C5-C7-C8 52°; C5-C7-C8-O9 -73°; hydrogen bond N4-H···O9 2.06 Å,7.68
5,C1-C2-C3-N4 178°; C2-C3-N4-C5 -81°; C3-N4-C5-O6 -3°; N4-C5-C7-C8 29°; C5-C7-C8-O9 -67°; hydrogen bond N4-H···O9 2.04 Å,8.46

**C=CS(=O)(=O)CCC(=O)OC**

conformer,shape,ΔE (kJ/mol)
1,C1-C2-S3-O4 -2°; C2-S3-C6-C7 -105°; S3-C6-C7-C8 70°; C6-C7-C8-O9 12°; C7-C8-O10-C11 180°,0.00
2,C1-C2-S3-O4 132°; C2-S3-C6-C7 -177°; S3-C6-C7-C8 178°; C6-C7-C8-O9 -1°; C7-C8-O10-C11 -180°,0.79
3,C1-C2-S3-O4 -142°; C2-S3-C6-C7 -60°; S3-C6-C7-C8 -58°; C6-C7-C8-O9 127°; C7-C8-O10-C11 174°,3.13
4,C1-C2-S3-O4 -3°; C2-S3-C6-C7 -70°; S3-C6-C7-C8 -75°; C6-C7-C8-O9 -44°; C7-C8-O10-C11 -179°,3.59

**C[C@@H]1C[C@@H](CP(C)C)[C@H](C#Cc2nnon2)C1**

conformer,shape,ΔE (kJ/mol)
1,C3-C4-C5-P6 -66°; C4-C5-P6-C7 -177°,0.00
2,C3-C4-C5-P6 -67°; C4-C5-P6-C7 -170°,2.10
3,C3-C4-C5-P6 67°; C4-C5-P6-C7 -161°,2.23
4,C3-C4-C5-P6 -174°; C4-C5-P6-C7 -88°,4.03
5,C3-C4-C5-P6 -180°; C4-C5-P6-C7 76°,4.49

**C[C@@H]1C[C@H](CP(C)C)[C@H](C#Cc2nnon2)C1**

conformer,shape,ΔE (kJ/mol)
1,C3-C4-C5-P6 177°; C4-C5-P6-C7 173°,0.00
2,C3-C4-C5-P6 175°; C4-C5-P6-C7 -168°,0.54
3,C3-C4-C5-P6 64°; C4-C5-P6-C7 177°,1.47
4,C3-C4-C5-P6 62°; C4-C5-P6-C7 75°,2.97
5,C3-C4-C5-P6 74°; C4-C5-P6-C7 178°,3.76

**C=C[C@@H](N/C=C/c1ccc(OC)cc1)B(O)O**

conformer,shape,ΔE (kJ/mol)
1,C1-C2-C3-N4 -16°; C2-C3-N4-C5 -168°; C3-N4-C5-C6 -13°; C5-C6-C7-C8 -161°; C9-C10-O11-C12 0°,0.00
2,C1-C2-C3-N4 138°; C2-C3-N4-C5 -72°; C3-N4-C5-C6 -152°; C5-C6-C7-C8 -4°; C9-C10-O11-C12 0°,9.48
3,C1-C2-C3-N4 137°; C2-C3-N4-C5 61°; C3-N4-C5-C6 -140°; C5-C6-C7-C8 20°; C9-C10-O11-C12 0°,12.65

**C=C[C@@H](N/C=C\c1ccc(OC)cc1)B(O)O**

conformer,shape,ΔE (kJ/mol)
1,C1-C2-C3-N4 138°; C2-C3-N4-C5 -71°; C3-N4-C5-C6 -157°; C5-C6-C7-C8 151°; C9-C10-O11-C12 179°,0.00
2,C1-C2-C3-N4 136°; C2-C3-N4-C5 -66°; C3-N4-C5-C6 150°; C5-C6-C7-C8 -147°; C9-C10-O11-C12 -1°,5.55
3,C1-C2-C3-N4 140°; C2-C3-N4-C5 -141°; C3-N4-C5-C6 45°; C5-C6-C7-C8 -151°; C9-C10-O11-C12 0°,19.66
4,C1-C2-C3-N4 131°; C2-C3-N4-C5 -59°; C3-N4-C5-C6 161°; C5-C6-C7-C8 143°; C9-C10-O11-C12 180°,25.64